**Bond lengths and angles of COC(=O)[C@H]1CC[C@H](S(N)(=O)=O)[C@@H]1N (calculated, gas phase, atoms numbered as in the SMILES, hydrogens last)**

bond,length (Å)
C1-O2,1.433
O2-C3,1.339
C3=O4,1.208
C3-C5,1.505
C5-C6,1.546
C6-C7,1.538
C7-C8,1.528
C8-S9,1.788
S9-N10,1.634
S9=O11,1.428
S9=O12,1.432
C8-C13,1.537
C13-N14,1.460
C13-C5,1.538
C1-H15,1.083
C1-H16,1.087
C1-H17,1.087
C5-H18,1.091
C6-H19,1.087
C6-H20,1.087
C7-H21,1.088
C7-H22,1.091
C8-H23,1.090
N10-H24,1.018
N10-H25,1.010
C13-H26,1.091
N14-H27,1.014
N14-H28,1.011

angle,value (degrees)
C1-O2-C3,114.7
O2-C3-O4,123.2
O2-C3-C5,111.5
O4-C3-C5,125.2
C3-C5-C6,114.8
C3-C5-C13,111.1
C6-C5-C13,107.1
C5-C6-C7,105.6
C6-C7-C8,105.9
C7-C8-S9,111.6
C7-C8-C13,103.7
S9-C8-C13,112.2
C8-S9-N10,105.4
C8-S9-O11,108.7